# Deprotonation enthalpies, calculated (gas phase, 298.15 K, ±0.4 kcal/mol)

## C#CCC1OC1CN

ion formed: atom, deprotonation enthalpy (kcal/mol)
[C-]#CCC1OC1CN: C, 371.2
C#CCC1OC1C[NH-]: N, 388.9

## OB(O)C=CCBr

[O-]B(O)C=CCBr: O, 348.2

## NCC=C=CC1CCC1

[NH-]CC=C=CC1CCC1: N, 391.3

## COC(=O)C(N)Br

COC(=O)[C-](N)Br: C, 368.0

## CS(=O)(=O)CC(N)CO

CS(=O)(=O)CC(N)C[O-]: O, 355.6
[CH2-]S(=O)(=O)CC(N)CO: C, 356.8
CS(=O)(=O)[CH-]C(N)CO: C, 357.4
CS(=O)(=O)CC([NH-])CO: N, 370.9

## C#CC=[N+]=[N-]

[C-]#CC=[N+]=[N-]: C, 371.0

## CC#CC(N)=O

CC#CC([NH-])=O: N, 357.2

## COc1cccc(S)c1

COc1cccc([S-])c1: S, 339.1